## Bond dissociation enthalpies, calculated (gas phase, 298.15 K, machine-learned potential, ±0.5 kcal/mol)

### NC1CC(C(F)F)CCC1F

{"bond": "C-N", "radicals_formed": "amino radical ([NH2]) + FC1[CH]CC(C(F)F)CC1", "bond_dissociation_enthalpy_kcal_per_mol": 87.7}
{"bond": "C-H", "radicals_formed": "N[C]1CC(C(F)F)CCC1F + hydrogen atom ([H])", "bond_dissociation_enthalpy_kcal_per_mol": 91.4}
{"bond": "C-C", "radicals_formed": "NC1C[CH]CCC1F + F[CH]F", "bond_dissociation_enthalpy_kcal_per_mol": 94.8}
{"bond": "C-H", "radicals_formed": "NC1C[C](C(F)F)CCC1F + hydrogen atom ([H])", "bond_dissociation_enthalpy_kcal_per_mol": 99.0}
{"bond": "C-H", "radicals_formed": "NC1CC(C(F)F)CC[C]1F + hydrogen atom ([H])", "bond_dissociation_enthalpy_kcal_per_mol": 99.7}
{"bond": "C-H", "radicals_formed": "NC1CC(C(F)F)[CH]CC1F + hydrogen atom ([H])", "bond_dissociation_enthalpy_kcal_per_mol": 99.9}
{"bond": "C-H", "radicals_formed": "NC1[CH]C(C(F)F)CCC1F + hydrogen atom ([H])", "bond_dissociation_enthalpy_kcal_per_mol": 100.5}
{"bond": "C-H", "radicals_formed": "NC1CC(C(F)F)C[CH]C1F + hydrogen atom ([H])", "bond_dissociation_enthalpy_kcal_per_mol": 100.6}
{"bond": "N-H", "radicals_formed": "[NH]C1CC(C(F)F)CCC1F + hydrogen atom ([H])", "bond_dissociation_enthalpy_kcal_per_mol": 101.1}
{"bond": "C-H", "radicals_formed": "NC1CC([C](F)F)CCC1F + hydrogen atom ([H])", "bond_dissociation_enthalpy_kcal_per_mol": 101.4}
{"bond": "C-F", "radicals_formed": "NC1[CH]CCC(C(F)F)C1 + fluorine atom ([F])", "bond_dissociation_enthalpy_kcal_per_mol": 115.8}
{"bond": "C-F", "radicals_formed": "NC1CC([CH]F)CCC1F + fluorine atom ([F])", "bond_dissociation_enthalpy_kcal_per_mol": 121.8}

### NC1CC(Cl)C(Cl)CN1

{"bond": "C-Cl", "radicals_formed": "NC1C[CH]C(Cl)CN1 + chlorine atom ([Cl])", "bond_dissociation_enthalpy_kcal_per_mol": 82.8}
{"bond": "C-Cl", "radicals_formed": "NC1CC(Cl)[CH]CN1 + chlorine atom ([Cl])", "bond_dissociation_enthalpy_kcal_per_mol": 84.6}
{"bond": "C-N", "radicals_formed": "amino radical ([NH2]) + ClC1C[CH]NCC1Cl", "bond_dissociation_enthalpy_kcal_per_mol": 84.7}
{"bond": "C-H", "radicals_formed": "NC1CC(Cl)C(Cl)[CH]N1 + hydrogen atom ([H])", "bond_dissociation_enthalpy_kcal_per_mol": 91.1}
{"bond": "C-H", "radicals_formed": "N[C]1CC(Cl)C(Cl)CN1 + hydrogen atom ([H])", "bond_dissociation_enthalpy_kcal_per_mol": 91.3}
{"bond": "C-H", "radicals_formed": "NC1C[C](Cl)C(Cl)CN1 + hydrogen atom ([H])", "bond_dissociation_enthalpy_kcal_per_mol": 95.8}
{"bond": "C-H", "radicals_formed": "NC1CC(Cl)[C](Cl)CN1 + hydrogen atom ([H])", "bond_dissociation_enthalpy_kcal_per_mol": 96.4}
{"bond": "N-H", "radicals_formed": "NC1CC(Cl)C(Cl)C[N]1 + hydrogen atom ([H])", "bond_dissociation_enthalpy_kcal_per_mol": 96.9}
{"bond": "C-H", "radicals_formed": "NC1[CH]C(Cl)C(Cl)CN1 + hydrogen atom ([H])", "bond_dissociation_enthalpy_kcal_per_mol": 99.5}
{"bond": "N-H", "radicals_formed": "[NH]C1CC(Cl)C(Cl)CN1 + hydrogen atom ([H])", "bond_dissociation_enthalpy_kcal_per_mol": 102.6}